Bond dissociation enthalpy by substituent (calculated, isolated molecules, 298.15 K, ±0.5 kcal/mol)

substituent: molecule | product | bond dissociation enthalpy (kcal/mol)
- vinyl: C=Cc1ccc(C(C)C)cc1 | C=Cc1c[c]c(C(C)C)cc1 + [H] | 112.5
- cyclopropyl: CC(C)c1ccc(C2CC2)cc1 | CC(C)c1[c]cc(C2CC2)cc1 + [H] | 111.8
- carboxy: CC(C)c1ccc(C(=O)O)cc1 | CC(C)c1[c]cc(C(=O)O)cc1 + [H] | 112.3
- ethynyl: C#Cc1ccc(C(C)C)cc1 | C#Cc1c[c]c(C(C)C)cc1 + [H] | 112.2
- formyl: CC(C)c1ccc(C=O)cc1 | CC(C)c1[c]cc(C=O)cc1 + [H] | 112.0
- bromo: CC(C)c1ccc(Br)cc1 | CC(C)c1[c]cc(Br)cc1 + [H] | 112.1
- methylsulfonyl: CC(C)c1ccc(S(C)(=O)=O)cc1 | CC(C)c1[c]cc(S(C)(=O)=O)cc1 + [H] | 112.5
- methyl: Cc1ccc(C(C)C)cc1 | Cc1c[c]c(C(C)C)cc1 + [H] | 111.8

- vinyl: C=CCCCCOC | [CH2]CC=C + [CH2]COC | 90.2
- amino: COCCCCN | [CH2]COC + [CH2]CN | 90.0
- chloro: COCCCCCl | [CH2]COC + [CH2]CCl | 90.4
- hydroxymethyl: COCCCCCO | [CH2]COC + [CH2]CCO | 90.1
- azidocarbonyl: COCCCCC(=O)N=[N+]=[N-] | [CH2]COC + [CH2]CC(=O)N=[N+]=[N-] | 91.9
- acetamido: COCCCCNC(C)=O | [CH2]COC + [CH2]CNC(C)=O | 92.3
- mercapto: COCCCCS | [CH2]COC + [CH2]CS | 89.2
- methoxy: COCCCCOC | [CH2]COC + [CH2]COC | 90.9

- mercapto: O=C(O)CNS(=O)(=O)CS | O=C(O)CN[S](=O)=O + [CH2]S | 68.3
- H: CS(=O)(=O)NCC(=O)O | [CH3] + O=C(O)CN[S](=O)=O | 74.9
- methoxy: COCS(=O)(=O)NCC(=O)O | [CH2]OC + O=C(O)CN[S](=O)=O | 68.9
- phenyl: O=C(O)CNS(=O)(=O)Cc1ccccc1 | O=C(O)CN[S](=O)=O + [CH2]c1ccccc1 | 64.2
- benzyl: O=C(O)CNS(=O)(=O)CCc1ccccc1 | O=C(O)CN[S](=O)=O + [CH2]Cc1ccccc1 | 76.0
- carbamoyl: NC(=O)CS(=O)(=O)NCC(=O)O | [CH2]C(N)=O + O=C(O)CN[S](=O)=O | 71.0
- methylsulfonyl: CS(=O)(=O)CS(=O)(=O)NCC(=O)O | [CH2]S(C)(=O)=O + O=C(O)CN[S](=O)=O | 74.9
- methoxycarbonyl: COC(=O)CS(=O)(=O)NCC(=O)O | [CH2]C(=O)OC + O=C(O)CN[S](=O)=O | 69.0